One bond to hydrogen stretched or pressed, computed positions (Å) and forces (eV/Å, ±0.009). Atoms in the order of the SMILES, hydrogens last

molecule                                         bond    relaxed length (Å)  length (Å)  force on H, away from its neighbour (eV/Å)  energy above the relaxed shape (eV)
C#C[C@@](C)(N)C#N                                C4–H9   1.087               1.196       -2.710                                      0.164
O=C(O)[C@@H]1NC(=O)[C@H]1c1ccc([N+](=O)[O-])cc1  C4–H19  1.091               1.309       -3.877                                      0.521

**C#C[C@@](C)(N)C#N**

{"atoms": ["C", "C", "C", "C", "N", "C", "N", "H", "H", "H", "H", "H", "H"],
 "positions": [[-2.478, -0.017, -0.499], [-1.312, 0.04, -0.21], [0.114, 0.1, 0.139], [0.906, -0.934, -0.666], [0.625, 1.431, -0.175], [0.255, -0.223, 1.586], [0.424, -0.448, 2.707], [-3.508, -0.066, -0.754], [0.508, -2.038, -0.435], [0.786, -0.711, -1.722], [1.959, -0.875, -0.398], [1.588, 1.504, 0.128], [0.094, 2.136, 0.319]],
 "forces": [[-0.092, -0.003, -0.024], [0.081, 0.01, 0.021], [-0.053, -0.094, 0.057], [-0.831, -2.252, 0.482], [0.027, -0.03, -0.037], [-0.012, 0.015, -0.088], [0.011, -0.006, 0.072], [0.014, 0.002, 0.003], [0.903, 2.5, -0.526], [-0.037, -0.077, -0.001], [-0.006, -0.078, 0.022], [0.009, 0.005, 0.012], [-0.015, 0.008, 0.007]]}

**O=C(O)[C@@H]1NC(=O)[C@H]1c1ccc([N+](=O)[O-])cc1**

{"atoms": ["O", "C", "O", "C", "N", "C", "O", "C", "C", "C", "C", "C", "N", "O", "O", "C", "C", "H", "H", "H", "H", "H", "H", "H", "H"],
 "positions": [[-3.796, 1.889, 1.466], [-2.959, 1.619, 0.651], [-2.568, 2.452, -0.333], [-2.195, 0.325, 0.576], [-2.505, -0.628, 1.622], [-1.257, -0.632, 2.185], [-0.777, -1.211, 3.119], [-0.74, 0.385, 1.142], [0.386, -0.031, 0.246], [1.373, -0.899, 0.715], [2.427, -1.271, -0.109], [2.475, -0.764, -1.396], [3.586, -1.156, -2.273], [3.591, -0.714, -3.412], [4.438, -1.9, -1.809], [1.51, 0.101, -1.89], [0.464, 0.467, -1.056], [-3.078, 3.266, -0.233], [-2.262, -0.159, -0.638], [-3.39, -0.959, 1.97], [-0.532, 1.344, 1.618], [1.308, -1.284, 1.723], [3.199, -1.944, 0.23], [1.589, 0.471, -2.899], [-0.295, 1.148, -1.419]],
 "forces": [[0.011, -0.027, 0.031], [-0.018, -0.078, -0.286], [0.0, 0.014, 0.028], [-0.183, -1.479, -2.959], [0.004, 0.121, -0.2], [0.073, -0.018, -0.03], [-0.034, 0.028, -0.017], [-0.041, -0.09, -0.141], [0.036, -0.023, 0.037], [-0.019, 0.027, -0.021], [0.002, -0.025, 0.035], [0.008, 0.002, -0.019], [0.029, -0.043, 0.045], [0.002, 0.014, -0.031], [-0.036, 0.029, -0.017], [0.002, 0.006, 0.005], [0.002, 0.014, -0.026], [0.001, 0.006, 0.008], [0.174, 1.492, 3.575], [-0.013, 0.0, -0.016], [-0.01, 0.029, -0.007], [0.005, -0.004, 0.001], [-0.004, 0.009, -0.005], [0.001, 0.001, -0.002], [0.008, -0.005, 0.01]]}